Bond dissociation enthalpies, computed (isolated molecules, 298.15 K, some bonds left out, ±0.03 eV)

O=C(C#Cc1cccc2ccc(CO)cc12)n1nnc(F)n1:

bond: radicals formed; bond dissociation enthalpy (eV)
C-O: [CH2]c1ccc2cccc(C#CC(=O)n3nnc(F)n3)c2c1 + hydroxyl radical ([OH]); 3.454
C-H: O=C(C#Cc1cccc2ccc([CH]O)cc12)n1nnc(F)n1 + hydrogen atom ([H]); 3.486
C-N: O=[C]C#Cc1cccc2ccc(CO)cc12 + FC1=N[N]N=N1; 3.907
C-C: O=C(C#Cc1cccc2cc[c]cc12)n1nnc(F)n1 + [CH2]O; 4.328
O-H: [O]Cc1ccc2cccc(C#CC(=O)n3nnc(F)n3)c2c1 + hydrogen atom ([H]); 4.532
C-H: O=C(C#Cc1cc[c]c2ccc(CO)cc12)n1nnc(F)n1 + hydrogen atom ([H]); 4.909
C-H: O=C(C#Cc1cccc2[c]cc(CO)cc12)n1nnc(F)n1 + hydrogen atom ([H]); 4.910
C-H: O=C(C#Cc1c[c]cc2ccc(CO)cc12)n1nnc(F)n1 + hydrogen atom ([H]); 4.921
C-H: O=C(C#Cc1cccc2c[c]c(CO)cc12)n1nnc(F)n1 + hydrogen atom ([H]); 4.936
C-H: O=C(C#Cc1[c]ccc2ccc(CO)cc12)n1nnc(F)n1 + hydrogen atom ([H]); 4.953
C-H: O=C(C#Cc1cccc2ccc(CO)[c]c12)n1nnc(F)n1 + hydrogen atom ([H]); 4.978
C-C: O=[C]n1nnc(F)n1 + [C]#Cc1cccc2ccc(CO)cc12; 5.206
C-F: O=C(C#Cc1cccc2ccc(CO)cc12)n1n[c]nn1 + fluorine atom ([F]); 5.713
C-C: [C]#CC(=O)n1nnc(F)n1 + OCc1ccc2ccc[c]c2c1; 6.335

O=C(C(Br)C(F)F)n1ccc2cnc([N+](=O)[O-])nc21:

C-Br: O=C([CH]C(F)F)n1ccc2cnc([N+](=O)[O-])nc21 + bromine atom ([Br]); 2.688
C-C: O=C([CH]Br)n1ccc2cnc([N+](=O)[O-])nc21 + F[CH]F; 3.596
C-C: O=[C]n1ccc2cnc([N+](=O)[O-])nc21 + FC(F)[CH]Br; 3.792
C-N: O=[C]C(Br)C(F)F + O=[N+]([O-])c1ncc2c(n1)[N]C=C2; 3.838
C-H: O=C([C](Br)C(F)F)n1ccc2cnc([N+](=O)[O-])nc21 + hydrogen atom ([H]); 4.167
C-H: O=C(C(Br)[C](F)F)n1ccc2cnc([N+](=O)[O-])nc21 + hydrogen atom ([H]); 4.396
C-H: O=C(C(Br)C(F)F)n1ccc2[c]nc([N+](=O)[O-])nc21 + hydrogen atom ([H]); 4.716
C-F: O=C(C(Br)[CH]F)n1ccc2cnc([N+](=O)[O-])nc21 + fluorine atom ([F]); 5.004
C-H: O=C(C(Br)C(F)F)n1c[c]c2cnc([N+](=O)[O-])nc21 + hydrogen atom ([H]); 5.225
C-H: O=C(C(Br)C(F)F)n1[c]cc2cnc([N+](=O)[O-])nc21 + hydrogen atom ([H]); 5.287

O=C(C(c1conn1)S(=O)(=O)Nc1nncc(F)n1)n1cnnc1:

C-S: O=C([CH]c1conn1)n1cnnc1 + O=[S](=O)Nc1nncc(F)n1; 2.473
N-S: O=C(C(c1conn1)[S](=O)=O)n1cnnc1 + [NH]c1nncc(F)n1; 3.176
C-C: O=[C]n1cnnc1 + O=S(=O)([CH]c1conn1)Nc1nncc(F)n1; 3.309
C-H: O=C([C](c1conn1)S(=O)(=O)Nc1nncc(F)n1)n1cnnc1 + hydrogen atom ([H]); 3.897
C-N: O=[C]C(c1conn1)S(=O)(=O)Nc1nncc(F)n1 + C1=NN=C[N]1; 3.952
N-H: O=C(C(c1conn1)S(=O)(=O)[N]c1nncc(F)n1)n1cnnc1 + hydrogen atom ([H]); 4.717
C-N: [NH]S(=O)(=O)C(C(=O)n1cnnc1)c1conn1 + Fc1cnn[c]n1; 4.853
C-H: O=C(C(c1conn1)S(=O)(=O)Nc1nn[c]c(F)n1)n1cnnc1 + hydrogen atom ([H]); 4.871
C-C: O=C([CH]S(=O)(=O)Nc1nncc(F)n1)n1cnnc1 + [c]1conn1; 4.884
C-H: O=C(C(c1conn1)S(=O)(=O)Nc1nncc(F)n1)n1[c]nnc1 + hydrogen atom ([H]); 5.190
C-F: O=C(C(c1conn1)S(=O)(=O)Nc1n[c]cnn1)n1cnnc1 + fluorine atom ([F]); 5.401